# Conformers (computed, isolated molecules, atoms numbered as in the SMILES, hydrogens last, ±0.1 kcal/mol)

## O=C(Oc1cc[nH]c1/C=N\O)c1ccccn1

conformer: shape | relative energy (kcal/mol)
1: O1-C2-O3-C4 0°; C2-O3-C4-C5 2°; N7-C8-C9-N10 0°; C9-N10-O11-H22 180°; O1-C2-C12-C13 -1°; hydrogen bond N7-H···O11 2.07 Å | 0.00
2: O1-C2-O3-C4 -1°; C2-O3-C4-C5 -95°; N7-C8-C9-N10 0°; C9-N10-O11-H22 179°; O1-C2-C12-C13 0°; hydrogen bond N7-H···O11 2.07 Å | 1.34
3: O1-C2-O3-C4 -4°; C2-O3-C4-C5 -111°; N7-C8-C9-N10 0°; C9-N10-O11-H22 180°; O1-C2-C12-C13 -3°; hydrogen bond N7-H···O11 2.06 Å | 1.44

## O=C(Oc1cc[nH]c1C[C@@H]1CNCO[C@@H]1F)[C@H]1O[C@@H](Cl)C[C@@H]1NO

1: O1-C2-O3-C4 -10°; C2-O3-C4-C5 97°; N7-C8-C9-C10 -91°; C8-C9-C10-C11 178°; O1-C2-C17-O18 -8°; C9 on C10 equatorial; F16 on C15 axial | 0.00
2: O1-C2-O3-C4 7°; C2-O3-C4-C5 -3°; N7-C8-C9-C10 121°; C8-C9-C10-C11 -61°; O1-C2-C17-O18 -159°; C9 on C10 equatorial; F16 on C15 axial | 0.25
3: O1-C2-O3-C4 -1°; C2-O3-C4-C5 110°; N7-C8-C9-C10 -82°; C8-C9-C10-C11 173°; O1-C2-C17-O18 21°; C9 on C10 equatorial; F16 on C15 axial | 2.90
4: O1-C2-O3-C4 7°; C2-O3-C4-C5 -46°; N7-C8-C9-C10 -85°; C8-C9-C10-C11 175°; O1-C2-C17-O18 -148°; C9 on C10 equatorial; F16 on C15 axial | 2.99
5: O1-C2-O3-C4 4°; C2-O3-C4-C5 119°; N7-C8-C9-C10 99°; C8-C9-C10-C11 -172°; O1-C2-C17-O18 -147°; C9 on C10 equatorial; F16 on C15 axial | 3.06

## O=C(Oc1cc[nH]c1C[C@@H]1CNCO[C@@H]1F)[C@H]1O[C@@H](Cl)C[C@H]1NO

1: O1-C2-O3-C4 0°; C2-O3-C4-C5 40°; N7-C8-C9-C10 71°; C8-C9-C10-C11 33°; O1-C2-C17-O18 132°; C9 on C10 equatorial; F16 on C15 axial | 0.00
2: O1-C2-O3-C4 -3°; C2-O3-C4-C5 -93°; N7-C8-C9-C10 101°; C8-C9-C10-C11 -57°; O1-C2-C17-O18 153°; C9 on C10 equatorial; F16 on C15 axial | 2.24
3: O1-C2-O3-C4 -9°; C2-O3-C4-C5 12°; N7-C8-C9-C10 70°; C8-C9-C10-C11 33°; O1-C2-C17-O18 -40°; C9 on C10 equatorial; F16 on C15 axial | 2.52
4: O1-C2-O3-C4 -12°; C2-O3-C4-C5 -77°; N7-C8-C9-C10 68°; C8-C9-C10-C11 -179°; O1-C2-C17-O18 118°; C9 on C10 equatorial; F16 on C15 axial | 4.64
5: O1-C2-O3-C4 1°; C2-O3-C4-C5 120°; N7-C8-C9-C10 86°; C8-C9-C10-C11 -43°; O1-C2-C17-O18 10°; C9 on C10 axial; F16 on C15 equatorial | 7.54

## O=C(Oc1cc[nH]n1)c1cnon1

1: O1-C2-O3-C4 0°; C2-O3-C4-C5 -1°; O1-C2-C9-C10 0° | 0.00
2: O1-C2-O3-C4 -1°; C2-O3-C4-C5 2°; O1-C2-C9-C10 179° | 0.10
3: O1-C2-O3-C4 -2°; C2-O3-C4-C5 96°; O1-C2-C9-C10 1° | 0.21
4: O1-C2-O3-C4 151°; C2-O3-C4-C5 137°; O1-C2-C9-C10 -25° | 3.52

## O=C(Oc1ccc(C(F)F)cc1C(=O)O)c1ccnnc1

1: O1-C2-O3-C4 -12°; C2-O3-C4-C5 109°; C6-C7-C8-F9 147°; C11-C12-C13-O14 -175°; C12-C13-O15-H26 -180° | 0.00
2: O1-C2-O3-C4 -10°; C2-O3-C4-C5 114°; C6-C7-C8-F9 148°; C11-C12-C13-O14 173°; C12-C13-O15-H26 180° | 0.06
3: O1-C2-O3-C4 -6°; C2-O3-C4-C5 112°; C6-C7-C8-F9 136°; C11-C12-C13-O14 -11°; C12-C13-O15-H26 180° | 1.11
4: O1-C2-O3-C4 5°; C2-O3-C4-C5 -108°; C6-C7-C8-F9 140°; C11-C12-C13-O14 6°; C12-C13-O15-H26 -180° | 1.14
5: O1-C2-O3-C4 9°; C2-O3-C4-C5 99°; C6-C7-C8-F9 -19°; C11-C12-C13-O14 50°; C12-C13-O15-H26 4°; hydrogen bond O15-H···O1 1.92 Å | 5.10

## O=C(Oc1ccc(Cc2ccccc2)cc1)N1CCCC1

1: O1-C2-O3-C4 -2°; C2-O3-C4-C5 -52°; C6-C7-C8-C9 -109°; C7-C8-C9-C10 -136°; O1-C2-N17-C18 -4° | 0.00
2: O1-C2-O3-C4 -2°; C2-O3-C4-C5 -53°; C6-C7-C8-C9 -117°; C7-C8-C9-C10 60°; O1-C2-N17-C18 3° | 0.01
3: O1-C2-O3-C4 4°; C2-O3-C4-C5 -129°; C6-C7-C8-C9 66°; C7-C8-C9-C10 63°; O1-C2-N17-C18 2° | 0.02
4: O1-C2-O3-C4 3°; C2-O3-C4-C5 48°; C6-C7-C8-C9 102°; C7-C8-C9-C10 151°; O1-C2-N17-C18 176° | 0.13
5: O1-C2-O3-C4 5°; C2-O3-C4-C5 50°; C6-C7-C8-C9 -93°; C7-C8-C9-C10 5°; O1-C2-N17-C18 -180° | 0.16